Geometry, computed (isolated molecules, Å, at the energy minimum)

26
C8H15NO2
C 1.13 -0.34 -0.24
N 0.29 -0.56 1.96
C 2.27 0.62 -0.69
O -2.03 0.15 -0.96
H 1.95 -2.45 -0.26
C 2.20 -1.42 -0.00
H 2.07 1.29 -1.52
H 2.64 1.19 0.16
H 0.51 -0.59 -1.11
H -2.73 1.72 0.17
H -0.44 -0.61 3.67
O -0.61 -0.04 2.91
C -0.67 1.28 0.63
H -3.99 0.53 -1.48
C 3.14 -0.63 -0.94
H -0.72 1.88 1.54
C 0.24 0.10 0.86
H -3.72 -0.98 -0.59
C -3.30 -0.31 -1.34
H 2.55 -1.39 1.03
H -0.27 1.89 -0.18
H 4.19 -0.57 -0.68
H -2.48 0.20 1.05
H -3.19 -0.84 -2.28
H 3.04 -0.97 -1.97
C -2.08 0.84 0.27
SMILES: COCC/C(=N\O)C1CCC1

11
C3H5FOS
C 0.38 -0.36 0.36
H 0.26 2.78 0.78
C -0.42 -1.33 -0.47
H 0.15 -0.49 1.42
H -0.30 -1.13 -1.53
H 1.45 -0.57 0.24
S -0.18 1.68 -1.47
O 0.37 1.87 1.07
H -0.12 -2.35 -0.24
C 0.18 1.09 0.00
F -1.76 -1.20 -0.16
SMILES: OC(=S)CCF